# Conformers (calculated, isolated molecules, atoms numbered as in the SMILES, hydrogens last, machine-learned potential, ±0.4 kJ/mol)

## CC[C@H]1C(=O)OC[C@H]1OC(C)=O

conformer	shape	relative energy (kJ/mol)
1	C1-C2-C3-C4 177°; C7-C8-O9-C10 -79°; C8-O9-C10-C11 -180°	0.0
2	C1-C2-C3-C4 76°; C7-C8-O9-C10 -79°; C8-O9-C10-C11 -179°	3.2
3	C1-C2-C3-C4 74°; C7-C8-O9-C10 -149°; C8-O9-C10-C11 -178°	5.1
4	C1-C2-C3-C4 -56°; C7-C8-O9-C10 -168°; C8-O9-C10-C11 179°	8.6
5	C1-C2-C3-C4 68°; C7-C8-O9-C10 -171°; C8-O9-C10-C11 179°	8.7

## NNc1ncc(C(F)(F)F)c(NC(=O)Nc2ccoc2)n1

conformer	shape	relative energy (kJ/mol)
1	H22-N1-N2-C3 74°; N1-N2-C3-N4 -10°; C5-C6-C7-F8 -122°; C6-C11-N12-C13 180°; C11-N12-C13-O14 -179°; hydrogen bond N15-H···N21 1.91 Å	0.0
2	H22-N1-N2-C3 -42°; N1-N2-C3-N4 -9°; C5-C6-C7-F8 0°; C6-C11-N12-C13 179°; C11-N12-C13-O14 -178°; hydrogen bond N15-H···N21 1.89 Å	6.2
3	H22-N1-N2-C3 -61°; N1-N2-C3-N4 -178°; C5-C6-C7-F8 -122°; C6-C11-N12-C13 178°; C11-N12-C13-O14 -178°; hydrogen bond N15-H···N21 1.86 Å	6.7

## CNC(=O)[C@H]1C[C@H](C(C)=O)NCO1

conformer	shape	relative energy (kJ/mol)
1	C1-N2-C3-O4 -1°; N2-C3-C5-C6 -157°; C6-C7-C8-C9 85°; C3 on C5 axial; C8 on C7 equatorial	0.0
2	C1-N2-C3-O4 2°; N2-C3-C5-C6 -155°; C6-C7-C8-C9 157°; C3 on C5 axial; C8 on C7 equatorial	6.3
3	C1-N2-C3-O4 -1°; N2-C3-C5-C6 -158°; C6-C7-C8-C9 -174°; C3 on C5 axial; C8 on C7 equatorial	7.1
4	C1-N2-C3-O4 3°; N2-C3-C5-C6 -154°; C6-C7-C8-C9 -173°; C3 on C5 axial; C8 on C7 equatorial	7.1
5	C1-N2-C3-O4 2°; N2-C3-C5-C6 -119°; C6-C7-C8-C9 48°; C3 on C5 equatorial; C8 on C7 axial	9.1

## C=C[C@H](CC#N)S/C=C/[SiH3]

conformer	shape	relative energy (kJ/mol)
1	C1-C2-C3-C4 -121°; C2-C3-C4-C5 63°; C2-C3-S7-C8 -62°; C3-S7-C8-C9 -177°	0.0
2	C1-C2-C3-C4 8°; C2-C3-C4-C5 64°; C2-C3-S7-C8 61°; C3-S7-C8-C9 156°	0.2
3	C1-C2-C3-C4 -124°; C2-C3-C4-C5 -56°; C2-C3-S7-C8 -64°; C3-S7-C8-C9 -164°	1.8
4	C1-C2-C3-C4 6°; C2-C3-C4-C5 66°; C2-C3-S7-C8 -162°; C3-S7-C8-C9 -158°	2.8
5	C1-C2-C3-C4 5°; C2-C3-C4-C5 -66°; C2-C3-S7-C8 54°; C3-S7-C8-C9 163°	3.0

## C=Cc1cc(C#N)cc(O)n1

conformer	shape	relative energy (kJ/mol)
1	C1-C2-C3-C4 -180°; C8-C9-O10-H17 -179°	0.0
2	C1-C2-C3-C4 -6°; C8-C9-O10-H17 -180°	3.8
3	C1-C2-C3-C4 179°; C8-C9-O10-H17 0°	19.5
4	C1-C2-C3-C4 5°; C8-C9-O10-H17 -1°	23.7

## [SiH3][C@H]1CC[C@H]1c1cccs1

conformer	shape	relative energy (kJ/mol)
1	C4-C5-C6-C7 14°	0.0
2	C4-C5-C6-C7 -168°	4.7